Calculated isomers (isolated molecules, 298.15 K, ±1.7 kJ/mol)

**C8H10FN3O6S**

| isomer | enthalpy above the lowest of these (kJ/mol) |
| --- | --- |
| CO[C@@H]1OCS[C@@H](C#N)[C@]1([N+](=O)[O-])[C@](N)(F)C(=O)O | 0 |
| CO[C@@H]1OCS[C@@H](C#N)[C@]1([N+](=O)[O-])[C@@](N)(F)C(=O)O | 3 |
| CO[C@@H]1OCS[C@H](C#N)[C@@]1([N+](=O)[O-])[C@](N)(F)C(=O)O | 5 |
| CO[C@@H]1OCS[C@H](C#N)[C@@]1([N+](=O)[O-])[C@@](N)(F)C(=O)O | 11 |

**C10H12NP**

| isomer | enthalpy above the lowest of these (kJ/mol) |
| --- | --- |
| N#CCC[P@@H]Cc1ccccc1 | 0 |
| CP(C)C=C=Cc1ccncc1 | 114 |
| CC#CC[P@@H]c1ccc(N)cc1 | 125 |
| CP(C)C1=C[C@@H]1c1ccncc1 | 188 |
| CP(C)[C@@H]1C=C1c1ccncc1 | 203 |